**Bonds broken and formed (computed, isolated molecules, 298.15 K, bond dissociation enthalpies in kJ/mol, ±2 kJ/mol)**

COC(=O)c1cncc(CN)c1 + [H][H] -> CO + NCc1cncc(C=O)c1: ΔH 38.2 kJ/mol
  broken: O-C in COC(=O)c1cncc(CN)c1 421.2, H-H in [H][H] 435.4
  formed: O-H in CO 438.1, C-H in NCc1cncc(C=O)c1 380.3